Calculated electron affinities of radicals (isolated molecules, 298.15 K, ±2 kJ/mol)

radical	anion	electron affinity (kJ/mol)
O=[N+]([O-])c1ccc2c(c1)[N]C=C2F	O=[N+]([O-])c1ccc2c(F)c[n-]c2c1	310
CC([N]O)c1cnc[nH]1	CC([N-]O)c1cnc[nH]1	95
CC(NO)C1=CN=C[N]1	CC(NO)c1cnc[n-]1	293
[O]CC1CCC1	[O-]CC1CCC1	181
N#Cc1cocc1[O]	N#Cc1cocc1[O-]	249
[C]#CN1CNCC(C#Cc2ccccc2)C1	[C-]#CN1CNCC(C#Cc2ccccc2)C1	229
C#CN1C[N]CC(C#Cc2ccccc2)C1	C#CN1C[N-]CC(C#Cc2ccccc2)C1	164
[C]#CC=CCC(C)(C)C	[C-]#CC=CCC(C)(C)C	298